Interaction energies, calculated (gas phase, molecules kept rigid in the shapes that they have in contact, zero with the same shapes far apart, from a machine-learned potential, ±0.1 kcal/mol)

**NCCC(=O)O and CO, H···O**

| distance (Å) | energy (kcal/mol) |
| --- | --- |
| 1.35 | -1.4 |
| 1.55 | -8.0 |
| 1.75 | -9.4 |
| 1.95 | -8.7 |
| 2.15 | -7.4 |
| 2.45 | -5.4 |
| 2.75 | -3.8 |
| 3.25 | -2.2 |
| 3.75 | -1.3 |
| 4.75 | -0.5 |
| 5.75 | -0.2 |
| 7.75 | -0.1 |

**C=CCC=S and c1ccsc1, C···S**

| distance (Å) | energy (kcal/mol) |
| --- | --- |
| 3.34 | -1.7 |
| 3.54 | -3.4 |
| 3.74 | -3.7 |
| 3.94 | -3.5 |
| 4.14 | -3.1 |
| 4.44 | -2.4 |
| 4.74 | -1.8 |
| 5.24 | -1.1 |
| 5.74 | -0.6 |
| 6.74 | -0.2 |
| 7.74 | -0.1 |
| 9.74 | 0.0 |

**C=C[C@@](C)(N)O and Cc1ccccc1, C···C**

| distance (Å) | energy (kcal/mol) |
| --- | --- |
| 3.20 | -3.3 |
| 3.40 | -5.2 |
| 3.60 | -5.7 |
| 3.80 | -5.4 |
| 4.00 | -4.8 |
| 4.30 | -3.8 |
| 4.60 | -2.9 |
| 5.10 | -1.7 |
| 5.60 | -1.1 |
| 6.60 | -0.4 |
| 7.60 | -0.2 |
| 9.60 | 0.0 |